Calculated tautomeric equilibria (isolated molecules, 298.15 K, machine-learned potential, ±0.5 kcal/mol)

tautomer A,tautomer B,ΔH (A to B) (kcal/mol),ΔG (A to B) (kcal/mol)
COC(=O)CNCO,COC(O)=CNCO,24.0,25.0
CC(=O)OC1CC(O)C(=O)O1,CC(=O)OC1CC(=O)C(O)O1,12.0,12.7
CC(=O)OC1CC(O)C(=O)O1,C=C(O)OC1CC(=O)C(O)O1,38.0,38.9
CC(=O)OC1CC(O)C(=O)O1,C=C(O)OC1C=C(O)C(O)O1,45.8,46.5
CC(=O)OC1CC(O)C(=O)O1,C=C(O)OC1CC(O)=C(O)O1,51.3,51.4